Calculated reaction energies (isolated molecules, 298.15 K, ±0.7 kcal/mol)

{"reaction": "COC(=O)CC=CC(=O)CF + C → CC=CCC(=O)OC + O=CCF", "delta_h_kcal_per_mol": 10.3, "delta_g_kcal_per_mol": 7.4}